Geometry, calculated (gas phase, Å, at the energy minimum)

50
C15H29N3O3
H -2.310 4.691 -0.879
C 1.479 -4.592 -0.646
H 0.740 -2.261 -1.933
H 2.149 -4.134 -2.652
C 2.266 -3.749 -1.638
C -2.001 2.842 0.126
H -0.224 5.123 -1.752
N 1.332 -1.982 2.108
C 0.120 1.790 -1.891
C 1.139 -2.518 0.704
H -3.922 0.374 0.856
H -0.777 1.558 -2.470
N 0.457 3.194 -2.059
C -0.287 4.158 -1.248
H 0.136 0.939 2.243
H -3.460 -0.111 2.488
H 3.328 -3.779 -1.388
H 1.916 0.073 0.749
C 1.581 -3.973 0.741
H 0.061 -2.429 0.547
H -3.570 1.595 2.082
H 2.377 -1.684 -2.254
H 0.153 4.291 -0.250
H -1.527 3.293 1.003
H -3.072 2.834 0.328
H -1.120 0.387 3.333
C 1.783 -2.312 -1.591
H 0.927 1.215 -2.347
H -1.130 2.053 2.764
C -0.093 1.264 -0.463
H 0.962 -4.507 1.462
C -1.749 3.773 -1.061
H 1.447 3.325 -1.911
N 1.919 -1.753 -0.239
H -2.144 3.352 -1.989
C -0.927 1.023 2.470
C -1.544 1.386 0.002
C -3.274 0.617 1.700
H 2.616 -3.996 1.086
H -1.548 -0.448 1.072
O 0.350 -2.037 2.835
C 1.628 -0.349 -0.217
H 1.849 -5.616 -0.620
H 2.233 0.124 -0.996
O 0.246 -0.122 -0.438
C -1.802 0.588 1.297
H 0.430 -4.635 -0.952
H 0.570 1.805 0.228
O 2.435 -1.591 2.443
H -2.148 0.913 -0.784
SMILES: CC(C)[C@H]1CCCNC[C@@H]1OCN1CCCC[C@H]1[N+](=O)[O-]

50
C15H29N3O3
H 0.052 -2.052 -0.473
C -0.272 -1.348 -1.241
H -0.596 1.549 -3.951
H -1.087 -0.943 5.739
N 0.708 -0.363 2.367
H 1.597 -0.355 -1.461
C -0.546 -1.147 4.816
O 0.336 -3.065 2.083
C 0.805 -0.442 4.814
C 0.580 -0.089 -1.143
H 0.027 3.843 -1.668
H 2.366 0.165 1.275
H -3.454 -1.073 -2.192
H 1.865 -1.754 3.476
H 2.596 0.682 -3.107
C -0.642 0.702 -3.264
H -2.116 -1.836 -0.550
C -2.383 -0.975 -2.372
H 1.491 4.219 -2.581
N -0.678 -2.391 1.983
H -1.571 0.391 3.712
H -0.053 -1.835 -2.201
H 1.764 2.156 -1.240
H -1.137 -0.432 1.472
H -0.397 -2.229 4.764
H -0.121 -0.117 -3.769
C -2.117 0.353 -3.062
C 0.676 3.502 -2.474
H -2.583 1.152 -2.481
O -1.764 -2.818 1.616
H 1.605 -1.336 0.709
C 2.190 1.679 -3.281
O 0.630 0.410 0.197
H 3.030 2.372 -3.332
H 2.436 -0.083 3.455
H 1.707 1.676 -4.258
C -0.606 -0.862 2.319
H -2.319 -1.195 3.550
C 0.075 1.095 -1.967
H 1.420 -0.779 5.648
N -1.697 -1.093 -1.091
H -2.616 0.328 -4.034
C 1.406 -0.330 1.100
H 0.101 3.523 -3.401
H 0.651 0.633 4.926
H -2.088 -1.791 -3.051
H -0.665 1.581 -1.325
C 1.543 -0.708 3.513
C -1.365 -0.676 3.623
C 1.217 2.106 -2.186
SMILES: CC(C)[C@H]1CCCNC[C@@H]1OCN1CCCC[C@@H]1[N+](=O)[O-]

29
C10H17NO
C 0.182 0.362 -1.063
N -3.230 1.560 -0.895
H 3.154 -1.425 1.234
C -2.657 0.874 0.136
H 0.849 0.416 -1.925
H 2.040 1.421 0.804
C 3.301 -0.364 1.087
C 0.898 -0.314 0.104
H -1.146 -2.159 0.712
H 3.353 -0.604 -1.122
H 3.897 0.121 1.844
C 2.174 0.402 0.459
C -1.094 -0.386 -1.430
H -3.379 1.132 -1.787
H -2.014 -1.103 1.823
H -0.836 -1.405 -1.732
C 3.420 0.130 -0.332
C -2.054 -0.477 -0.236
C -0.038 -0.412 1.306
H 1.165 -1.332 -0.212
H -0.259 0.594 1.669
H -3.751 2.386 -0.664
C -1.350 -1.113 0.961
O -2.645 1.326 1.265
H 4.097 0.948 -0.528
H -2.903 -1.108 -0.522
H 0.463 -0.943 2.118
H -1.574 0.080 -2.292
H -0.063 1.393 -0.783
SMILES: NC(=O)[C@@H]1CC[C@H](C2CC2)CC1

29
C10H17NO
H 2.792 -1.575 -3.138
C 0.770 -0.040 -0.734
H -2.313 -1.425 0.069
C -1.590 -0.614 -0.039
H 1.699 1.463 0.500
C 0.975 0.653 0.611
C 2.235 -0.729 -2.765
C -1.377 0.079 1.308
H 1.412 -0.066 1.313
C 2.991 0.344 -2.025
H 2.539 -1.333 -0.667
C -2.688 0.666 1.790
C 2.066 -0.575 -1.282
C -0.276 -1.143 -0.601
N -3.148 0.192 2.980
H -4.031 0.528 3.318
H -0.444 -1.610 -1.574
H 1.410 -0.416 -3.390
O -3.291 1.513 1.158
H -2.025 0.115 -0.726
H 2.666 1.366 -2.160
H -0.166 1.661 2.147
H 0.389 0.705 -1.443
H -1.016 -0.660 2.032
C -0.334 1.190 1.176
H -0.743 1.956 0.514
H 0.120 -1.923 0.059
H -2.676 -0.539 3.473
H 4.055 0.218 -1.901
SMILES: NC(=O)[C@@H]1CC[C@@H](C2CC2)CC1

26
C8H12F3NO2
C -0.420 1.482 1.006
O -2.638 0.087 0.001
C -2.432 -1.817 1.415
H -1.466 0.616 2.677
H -2.545 -1.843 2.498
C 1.543 0.514 0.046
O 1.965 0.312 1.177
H -1.606 -2.484 1.162
C 2.393 0.090 -1.145
H -1.212 2.149 0.673
C -2.085 -0.429 0.950
F 0.814 -1.400 -2.091
H -1.251 1.255 -1.504
H -3.339 -2.162 0.928
H -0.055 2.562 -1.620
H 0.294 0.953 -2.277
H 0.245 2.019 1.680
C -1.011 0.289 1.737
H 2.320 0.756 -1.999
H -0.220 -0.410 2.009
C -0.191 1.489 -1.472
C 2.066 -1.304 -1.619
F 2.887 -1.667 -2.611
H 3.422 0.072 -0.795
N 0.334 1.078 -0.179
F 2.187 -2.208 -0.647
SMILES: CC(=O)CCN(C)C(=O)CC(F)(F)F

22
C9H9ClFNO
C -2.326 1.806 1.702
H 0.993 1.253 1.935
H -0.454 -1.507 0.272
C 0.005 1.302 1.496
C 0.975 0.434 -0.658
H 3.398 -2.888 -1.981
C -2.538 1.434 0.381
O 2.173 -1.411 -1.451
H -3.529 1.491 -0.042
C -0.177 0.929 0.166
H -1.618 0.708 -1.409
H 2.056 -3.372 -0.856
H -0.918 2.040 3.298
C 2.355 -2.769 -1.708
C -1.459 0.998 -0.378
Cl -3.660 2.361 2.655
F 1.587 -3.139 -2.779
C 1.066 -1.070 -0.729
C -1.061 1.744 2.270
H 0.905 0.800 -1.683
H 1.923 0.803 -0.263
N 0.304 -1.947 -0.240
SMILES: N=C(Cc1ccc(Cl)cc1)OCF